# Computed conformers of O=C(O)C/C=C(/O)CC1CCC1 (isolated molecules, atoms numbered as in the SMILES, hydrogens last, from a machine-learned potential, ±0.4 kJ/mol)

conformer,shape,relative energy (kJ/mol)
1,O1-C2-O3-H13 0°; O1-C2-C4-C5 -11°; C2-C4-C5-C6 -136°; C5-C6-O7-H17 0°; C5-C6-C8-C9 -105°,0.0
2,O1-C2-O3-H13 1°; O1-C2-C4-C5 6°; C2-C4-C5-C6 127°; C5-C6-O7-H17 4°; C5-C6-C8-C9 -96°,2.2
3,O1-C2-O3-H13 1°; O1-C2-C4-C5 12°; C2-C4-C5-C6 127°; C5-C6-O7-H17 4°; C5-C6-C8-C9 -92°,2.2
4,O1-C2-O3-H13 0°; O1-C2-C4-C5 8°; C2-C4-C5-C6 131°; C5-C6-O7-H17 0°; C5-C6-C8-C9 99°,2.5
5,O1-C2-O3-H13 -1°; O1-C2-C4-C5 105°; C2-C4-C5-C6 -99°; C5-C6-O7-H17 0°; C5-C6-C8-C9 -94°,3.8